Computed bond dissociation enthalpies (gas phase, 298.15 K, some bonds left out, ±0.02 eV):

C=CCC(C)Br:

bond	radicals formed	bond dissociation enthalpy (eV)
C-Br	C=CC[CH]C + bromine atom, [Br]	3.103
C-C	allyl radical, [CH2]C=C + C[CH]Br	3.228
C-H	C=C[CH]C(C)Br + hydrogen atom, [H]	3.689
C-C	C=CC[CH]Br + methyl radical, [CH3]	3.903
C-H	C=CC[C](C)Br + hydrogen atom, [H]	4.216
C-C	vinyl radical, [CH]=C + [CH2]C(C)Br	4.263
C-H	[CH2]C(Br)CC=C + hydrogen atom, [H]	4.331
C-H	C=[C]CC(C)Br + hydrogen atom, [H]	4.689
C-H	[CH]=CCC(C)Br + hydrogen atom, [H]	4.815

C=CCCC(Br)N(C)C:

bond	radicals formed	bond dissociation enthalpy (eV)
C-Br	C=CCC[CH]N(C)C + bromine atom, [Br]	3.092
C-N	C=CCCC(Br)[N]C + methyl radical, [CH3]	3.615
C-N	C=CCC[CH]Br + C[N]C	3.722
C-H	C=C[CH]CC(Br)N(C)C + hydrogen atom, [H]	3.738
C-C	[CH2]CC=C + CN(C)[CH]Br	3.888
C-H	[CH2]N(C)C(Br)CCC=C + hydrogen atom, [H]	4.075
C-H	C=CCC[C](Br)N(C)C + hydrogen atom, [H]	4.248
C-C	vinyl radical, [CH]=C + [CH2]CC(Br)N(C)C	4.377
C-H	C=[C]CCC(Br)N(C)C + hydrogen atom, [H]	4.672
C-H	[CH]=CCCC(Br)N(C)C + hydrogen atom, [H]	4.837